## Conformers, computed (gas phase, atoms numbered as in the SMILES, hydrogens last, ±0.004 eV)

### C=C[C@@H](C[C@@H](C=C)NC(C)=O)OC(F)(F)F

conformer: shape | ΔE (eV)
1: C1-C2-C3-C4 114°; C2-C3-C4-C5 -177°; C3-C4-C5-C6 -83°; C4-C5-C6-C7 -114°; C4-C5-N8-C9 68° | 0.000
2: C1-C2-C3-C4 115°; C2-C3-C4-C5 -176°; C3-C4-C5-C6 65°; C4-C5-C6-C7 -117°; C4-C5-N8-C9 74° | 0.008
3: C1-C2-C3-C4 -3°; C2-C3-C4-C5 -78°; C3-C4-C5-C6 170°; C4-C5-C6-C7 4°; C4-C5-N8-C9 100° | 0.022
4: C1-C2-C3-C4 3°; C2-C3-C4-C5 -173°; C3-C4-C5-C6 68°; C4-C5-C6-C7 -123°; C4-C5-N8-C9 74° | 0.056
5: C1-C2-C3-C4 -113°; C2-C3-C4-C5 -168°; C3-C4-C5-C6 70°; C4-C5-C6-C7 -115°; C4-C5-N8-C9 160° | 0.083

### O=C(Cc1cccs1)O/N=C/B(O)O

1: O1-C2-C3-C4 96°; C2-C3-C4-C5 -105°; O1-C2-O9-N10 -176°; C2-O9-N10-C11 -177°; N10-C11-B12-O13 -171° | 0.000
2: O1-C2-C3-C4 96°; C2-C3-C4-C5 -87°; O1-C2-O9-N10 -178°; C2-O9-N10-C11 -179°; N10-C11-B12-O13 -171° | 0.007
3: O1-C2-C3-C4 -102°; C2-C3-C4-C5 -115°; O1-C2-O9-N10 -174°; C2-O9-N10-C11 -173°; N10-C11-B12-O13 -177° | 0.053
4: O1-C2-C3-C4 -114°; C2-C3-C4-C5 -138°; O1-C2-O9-N10 179°; C2-O9-N10-C11 -175°; N10-C11-B12-O13 165° | 0.141
5: O1-C2-C3-C4 -96°; C2-C3-C4-C5 91°; O1-C2-O9-N10 -178°; C2-O9-N10-C11 -179°; N10-C11-B12-O13 2° | 0.246

### O=C(Cc1cccs1)O/N=C\B(O)O

1: O1-C2-C3-C4 -145°; C2-C3-C4-C5 -107°; O1-C2-O9-N10 -4°; C2-O9-N10-C11 170°; N10-C11-B12-O13 -2° | 0.000
2: O1-C2-C3-C4 -142°; C2-C3-C4-C5 -108°; O1-C2-O9-N10 -2°; C2-O9-N10-C11 174°; N10-C11-B12-O13 175° | 0.001
3: O1-C2-C3-C4 -145°; C2-C3-C4-C5 66°; O1-C2-O9-N10 -6°; C2-O9-N10-C11 167°; N10-C11-B12-O13 -5° | 0.024
4: O1-C2-C3-C4 -131°; C2-C3-C4-C5 68°; O1-C2-O9-N10 -6°; C2-O9-N10-C11 167°; N10-C11-B12-O13 178° | 0.029